**Computed electron affinities of radicals (isolated molecules, 298.15 K, machine-learned potential, ±1.9 kJ/mol)**

| radical | anion | electron affinity (kJ/mol) |
| --- | --- | --- |
| CCC[C](F)C(=O)O | CCC[C-](F)C(=O)O | 155 |
| CCCC(F)C([O])=O | CCCC(F)C(=O)[O-] | 362 |